Proton affinities of CPCCl (calculated, gas phase, 298.15 K, from a machine-learned potential, ±1.6 kJ/mol)

ion formed	atom	proton affinity (kJ/mol)
C[PH2+]CCl	P	872